Reaction energies, computed (isolated molecules, 298.15 K, machine-learned potential, ±2 kJ/mol):

reaction                                     reaction enthalpy (kJ/mol)  Gibbs energy of reaction (kJ/mol)  log10 K
C=CPCS + Cl → CC(Cl)PCS                      -66                         -22                                3.8
CC#CPC + [H][H] → CC=CPC                     -151                        -111                               19.4
CC#CPCOC(C)=O + C → CC + CC#CPCOC=O          42                          41                                 -7.2
CC(=O)CCP + CO → COC(C)(O)CCP                -35                         21                                 -3.8
CC(=O)CCPC#N + ClCl → N#CPCCC(=O)CCl + Cl    -102                        -98                                17.2
CC(=O)CCPC(=O)O + CO → COC(=O)PCCC(C)=O + O  -19                         -15                                2.6